**Reaction enthalpies from bond strengths, computed (gas phase, 298.15 K, bond dissociation enthalpies in kcal/mol, from a machine-learned potential, ±0.5 kcal/mol)**

COC(=O)c1nc(CN)co1 + [H][H] (hydrogen) -> C (methane) + NCc1coc(C(=O)O)n1: ΔH -22.9 kcal/mol
  broken: C-O in COC(=O)c1nc(CN)co1 89.1, H-H in [H][H] (hydrogen) 104.1
  formed: C-H in C (methane) 104.7, O-H in NCc1coc(C(=O)O)n1 111.4